# Enthalpies of isomers of C14H16FN5O2 (calculated, isolated molecules, 298.15 K, ±0.3 kcal/mol)

| isomer | relative enthalpy (kcal/mol) |
| --- | --- |
| COC(=O)c1ccc(/C(F)=N/c2c[nH]nn2)c(C(C)(C)C)n1 | 0.0 |
| COC(=O)c1ccc(/C(F)=N\c2c[nH]nn2)c(C(C)(C)C)n1 | 0.2 |